**Tautomers (computed, gas phase, 298.15 K, machine-learned potential, ±1.5 kJ/mol)**

tautomer A: tautomer B; ΔH (A to B) (kJ/mol); ΔG (A to B) (kJ/mol); B at equilibrium (%)
- CC(C)(O)C=[N+]([O-])O: CC(C)(O)C[N+](=O)[O-]; -51; -51; >99